# Effects of one substituent, calculated (gas phase, 298.15 K, machine-learned potential, ±2 kJ/mol)

## Addition of methanol to the carbonyl group with CO

substituent: molecule, product, reaction enthalpy (kJ/mol)
- tert-butyl: CC(C)(C)CC(=O)CN, COC(O)(CN)CC(C)(C)C, -24
- ethyl: CCCC(=O)CN, CCCC(O)(CN)OC, -46
- carboxy: NCC(=O)CC(=O)O, COC(O)(CN)CC(=O)O, -52
- cyclopropyl: NCC(=O)CC1CC1, COC(O)(CN)CC1CC1, -52
- trifluoromethyl: NCC(=O)CC(F)(F)F, COC(O)(CN)CC(F)(F)F, -42
- dimethylamino: CN(C)CC(=O)CN, COC(O)(CN)CN(C)C, -50
- H: CC(=O)CN, COC(C)(O)CN, -50
- acetamido: CC(=O)NCC(=O)CN, COC(O)(CN)CNC(C)=O, -52

## Bond dissociation enthalpy

substituent: molecule, product, bond dissociation enthalpy (kJ/mol)
- formyl: CN(C)c1ccncc1C=O, CN(C)c1[c]cncc1C=O + [H], 471
- methylthio: CSc1cnccc1N(C)C, CSc1cnc[c]c1N(C)C + [H], 468
- hydroxy: CN(C)c1ccncc1O, CN(C)c1[c]cncc1O + [H], 471
- fluoro: CN(C)c1ccncc1F, CN(C)c1[c]cncc1F + [H], 470
- carbamoyl: CN(C)c1ccncc1C(N)=O, CN(C)c1[c]cncc1C(N)=O + [H], 470
- phenyl: CN(C)c1ccncc1-c1ccccc1, CN(C)c1[c]cncc1-c1ccccc1 + [H], 469
- acetamido: CC(=O)Nc1cnccc1N(C)C, CC(=O)Nc1cnc[c]c1N(C)C + [H], 471
- bromo: CN(C)c1ccncc1Br, CN(C)c1[c]cncc1Br + [H], 470

substituent: molecule | product | bond dissociation enthalpy (kJ/mol)
- isopropyl: CC(C)c1ccc(C(F)(F)F)cc1 | CC(C)c1c[c]c(C(F)(F)F)cc1 + [H] | 476
- methylthio: CSc1ccc(C(F)(F)F)cc1 | CSc1c[c]c(C(F)(F)F)cc1 + [H] | 477
- phenyl: (4-(trifluoromethyl)phenyl)benzene, FC(F)(F)c1ccc(-c2ccccc2)cc1 | FC(F)(F)c1[c]cc(-c2ccccc2)cc1 + [H] | 477
- benzyl: FC(F)(F)c1ccc(Cc2ccccc2)cc1 | FC(F)(F)c1[c]cc(Cc2ccccc2)cc1 + [H] | 477
- hydroxymethyl: OCc1ccc(C(F)(F)F)cc1 | OCc1c[c]c(C(F)(F)F)cc1 + [H] | 475
- nitro: O=[N+]([O-])c1ccc(C(F)(F)F)cc1 | O=[N+]([O-])c1c[c]c(C(F)(F)F)cc1 + [H] | 481
- mercapto: FC(F)(F)c1ccc(S)cc1 | FC(F)(F)c1[c]cc(S)cc1 + [H] | 477
- methylsulfonyl: CS(=O)(=O)c1ccc(C(F)(F)F)cc1 | CS(=O)(=O)c1c[c]c(C(F)(F)F)cc1 + [H] | 480